# Tautomeric equilibria (computed, isolated molecules, 298.15 K, ±0.02 eV)

| tautomer A | tautomer B | ΔH (A to B) (eV) | ΔG (A to B) (eV) |
| --- | --- | --- | --- |
| O=[N+]([O-])OOC(O)=CB(O)O | O=C(CB(O)O)OO[N+](=O)[O-] | -0.738 | -0.748 |